Calculated positions (Å), relaxed positions (Å), forces (eV/Å, ±0.009) and work on the way back, half of force times distance (eV), distorted molecules. Atoms in the order of the SMILES, hydrogens last

C#CC/N=C(\CC1CCC1)OC

C1: at (-1.909, 0.225, 3.045); relaxed (-1.953, 0.219, 3.011); force (-2.599, -3.499, -12.363); work (0.278)
C2: at (-2.226, -0.074, 1.839); relaxed (-2.205, -0.087, 1.873); force (1.257, 1.434, 5.429); work (0.096)
C3: at (-2.521, -0.438, 0.418); relaxed (-2.506, -0.447, 0.484); force (-0.621, 0.149, 1.649); work (0.049)
N4: at (-1.560, -1.426, 0.025); relaxed (-1.579, -1.449, -0.014); force (1.130, -0.248, -1.668); work (0.025)
C5: at (-0.610, -1.121, -0.808); relaxed (-0.640, -1.085, -0.788); force (-3.379, 2.977, 1.403); work (0.118)
C6: at (-0.231, 0.227, -1.363); relaxed (-0.282, 0.287, -1.286); force (-5.030, 2.207, 5.121); work (0.392)
C7: at (0.419, 1.032, -0.234); relaxed (0.471, 1.074, -0.225); force (2.109, 1.228, 0.683); work (0.084)
C8: at (1.868, 0.622, 0.239); relaxed (1.860, 0.571, 0.227); force (0.343, -3.995, -0.658); work (0.104)
C9: at (2.314, 2.052, 0.258); relaxed (2.304, 2.048, 0.320); force (-0.153, 0.412, 2.024); work (0.063)
C10: at (1.186, 2.379, -0.642); relaxed (1.139, 2.407, -0.628); force (-3.145, 1.789, 0.125); work (0.100)
O11: at (0.185, -1.977, -1.279); relaxed (0.245, -1.997, -1.242); force (2.762, -3.022, -0.836); work (0.098)
C12: at (0.049, -3.293, -0.779); relaxed (0.061, -3.328, -0.763); force (-1.482, -0.002, 2.517); work (0.011)
H13: at (-1.791, 0.525, 3.929); relaxed (-1.735, 0.480, 4.017); force (0.995, 2.095, 6.514); work (0.267)
H14: at (-3.557, -0.903, 0.426); relaxed (-3.508, -0.873, 0.450); force (1.186, 0.626, -0.293); work (0.035)
H15: at (-2.527, 0.524, -0.121); relaxed (-2.527, 0.469, -0.114); force (-0.121, -0.456, -0.216); work (0.012)
H16: at (-1.210, 0.835, -1.537); relaxed (-1.180, 0.827, -1.587); force (1.720, -1.130, -0.587); work (0.045)
H17: at (0.418, 0.183, -2.104); relaxed (0.347, 0.169, -2.168); force (2.458, -0.353, -3.736); work (0.035)
H18: at (-0.178, 1.192, 0.674); relaxed (-0.161, 1.228, 0.651); force (-0.228, -0.140, -0.537); work (0.002)
H19: at (1.935, -0.062, 1.155); relaxed (1.912, -0.044, 1.123); force (0.027, 1.165, -1.034); work (0.027)
H20: at (2.340, -0.004, -0.616); relaxed (2.364, 0.057, -0.591); force (-0.515, 1.089, 1.219); work (0.042)
H21: at (2.073, 2.438, 1.286); relaxed (2.134, 2.447, 1.319); force (0.360, -0.066, -0.884); work (-0.004)
H22: at (3.292, 2.393, -0.015); relaxed (3.313, 2.298, 0.003); force (0.611, -0.247, -0.114); work (0.017)
H23: at (0.686, 3.388, -0.414); relaxed (0.590, 3.330, -0.452); force (0.422, -1.461, -0.510); work (0.032)
H24: at (1.361, 2.331, -1.696); relaxed (1.460, 2.373, -1.670); force (0.558, 0.046, -0.648); work (0.020)
H25: at (0.826, -3.864, -1.158); relaxed (0.860, -3.907, -1.212); force (1.395, -0.858, -0.964); work (0.068)
H26: at (0.135, -3.325, 0.381); relaxed (0.126, -3.353, 0.323); force (-0.402, 0.255, -1.998); work (0.056)
H27: at (-0.928, -3.683, -1.098); relaxed (-0.911, -3.711, -1.062); force (0.342, 0.000, 0.362); work (0.009)

Sum of the work: 2.081 eV. Energy above the relaxed shape: 2.053 eV

N#CCCC(=O)/C=C/[N+](=O)[O-]

N1: at (3.990, -2.826, 0.331); relaxed (3.892, -2.713, 0.355); force (-6.169, 9.119, -1.843); work (0.795)
C2: at (3.253, -1.738, 0.099); relaxed (3.280, -1.772, 0.077); force (13.165, -19.111, 4.946); work (0.448)
C3: at (2.552, -0.768, -0.206); relaxed (2.474, -0.601, -0.258); force (-7.209, 13.783, -2.237); work (1.490)
C4: at (1.101, -0.726, 0.232); relaxed (1.016, -0.809, 0.130); force (-4.684, -4.267, -2.506); work (0.504)
C5: at (0.049, 0.348, -0.204); relaxed (0.174, 0.397, -0.204); force (8.984, 1.167, -1.123); work (0.590)
O6: at (0.469, 1.378, -0.708); relaxed (0.638, 1.390, -0.719); force (1.052, 0.355, -0.771); work (0.095)
C7: at (-1.251, 0.310, 0.032); relaxed (-1.275, 0.294, 0.137); force (-5.286, -5.841, 4.256); work (0.334)
C8: at (-2.001, 1.327, -0.141); relaxed (-2.084, 1.313, -0.123); force (-4.460, -2.090, 1.678); work (0.215)
N9: at (-3.407, 1.262, 0.188); relaxed (-3.504, 1.237, 0.199); force (-5.322, -1.364, 1.243); work (0.282)
O10: at (-3.914, 0.199, 0.704); relaxed (-3.937, 0.216, 0.710); force (2.181, 2.015, -1.032); work (-0.011)
O11: at (-4.222, 2.218, -0.075); relaxed (-4.162, 2.231, -0.078); force (3.270, -1.399, 0.134); work (0.089)
H12: at (2.906, 0.274, 0.258); relaxed (2.881, 0.270, 0.253); force (0.053, -1.908, -0.657); work (0.005)
H13: at (2.562, -0.478, -1.254); relaxed (2.557, -0.404, -1.325); force (0.169, -0.286, -0.409); work (0.004)
H14: at (0.462, -1.813, -0.378); relaxed (0.593, -1.678, -0.377); force (1.871, 2.756, 1.669); work (0.309)
H15: at (0.922, -1.021, 1.243); relaxed (0.920, -1.011, 1.200); force (0.139, 0.000, 0.817); work (-0.018)
H16: at (-1.692, -0.582, 0.633); relaxed (-1.665, -0.605, 0.594); force (0.536, 1.512, -1.361); work (0.016)
H17: at (-1.844, 2.162, -0.574); relaxed (-1.795, 2.248, -0.574); force (1.707, 5.559, -2.804); work (0.281)

Sum of the work: 5.429 eV. Energy above the relaxed shape: 5.548 eV

C[C@H](Cc1ccccc1)OS(C)(=O)=O

C1: at (-3.127, 0.703, -0.791); relaxed (-3.076, 0.755, -0.793); force (-0.843, -3.407, 2.802); work (-0.113)
C2: at (-1.727, 0.373, -0.370); relaxed (-1.687, 0.340, -0.369); force (0.420, -1.017, 1.220); work (0.026)
C3: at (-1.094, 1.439, 0.570); relaxed (-0.995, 1.363, 0.520); force (3.943, -3.085, -3.584); work (0.402)
C4: at (0.376, 0.802, 0.889); relaxed (0.360, 0.895, 0.970); force (-13.520, -1.079, 6.583); work (0.325)
C5: at (0.396, 0.025, 2.036); relaxed (0.477, 0.003, 2.036); force (6.497, -2.195, 0.667); work (0.287)
C6: at (1.777, -0.487, 2.409); relaxed (1.720, -0.500, 2.411); force (-7.853, -0.855, 1.899); work (0.231)
C7: at (2.797, -0.050, 1.716); relaxed (2.864, -0.110, 1.723); force (7.354, -5.336, 4.060); work (0.421)
C8: at (2.787, 0.672, 0.714); relaxed (2.759, 0.788, 0.666); force (-4.250, 7.279, -8.526); work (0.686)
C9: at (1.390, 1.085, 0.324); relaxed (1.515, 1.285, 0.293); force (13.947, 5.312, -7.876); work (1.525)
O10: at (-0.867, 0.357, -1.609); relaxed (-0.858, 0.213, -1.561); force (-0.423, -2.542, 0.722); work (0.198)
S11: at (-0.570, -1.227, -2.122); relaxed (-0.630, -1.221, -2.182); force (-3.905, 0.977, -4.280); work (0.248)
C12: at (0.783, -1.660, -1.165); relaxed (0.744, -1.821, -1.262); force (-4.245, -7.709, 3.137); work (0.551)
O13: at (-1.784, -2.108, -1.730); relaxed (-1.762, -2.040, -1.890); force (4.458, 2.896, -1.454); work (0.264)
O14: at (-0.161, -1.025, -3.627); relaxed (-0.219, -0.994, -3.520); force (-1.399, -1.067, 6.055); work (0.348)
H15: at (-3.202, 1.588, -1.201); relaxed (-3.037, 1.707, -1.321); force (0.261, 4.827, -2.181); work (0.440)
H16: at (-3.609, 0.061, -1.507); relaxed (-3.508, 0.002, -1.446); force (0.168, -0.881, 0.051); work (0.036)
H17: at (-3.776, 0.808, 0.109); relaxed (-3.712, 0.867, 0.085); force (0.407, -0.519, -0.425); work (0.003)
H18: at (-1.658, -0.655, 0.238); relaxed (-1.718, -0.629, 0.131); force (-0.214, 2.006, -1.757); work (0.126)
H19: at (-0.956, 2.338, 0.009); relaxed (-0.913, 2.301, -0.032); force (-0.115, 0.826, -0.019); work (-0.017)
H20: at (-1.538, 1.516, 1.476); relaxed (-1.640, 1.542, 1.381); force (-1.804, 0.491, 2.455); work (-0.018)
H21: at (-0.368, -0.414, 2.558); relaxed (-0.409, -0.301, 2.577); force (-2.124, -0.460, 1.033); work (0.027)
H22: at (1.828, -1.280, 3.166); relaxed (1.793, -1.189, 3.240); force (0.173, 0.648, -0.226); work (0.018)
H23: at (3.828, -0.480, 1.776); relaxed (3.831, -0.497, 2.013); force (-0.751, -0.024, 1.423); work (0.168)
H24: at (3.615, 1.134, 0.119); relaxed (3.645, 1.100, 0.131); force (-0.747, -0.974, 0.812); work (0.010)
H25: at (1.408, 1.851, -0.500); relaxed (1.434, 1.973, -0.538); force (-0.317, -0.944, 0.583); work (-0.073)
H26: at (0.947, -2.804, -1.551); relaxed (0.952, -2.821, -1.633); force (-0.049, 2.723, 0.813); work (-0.057)
H27: at (1.581, -1.116, -1.270); relaxed (1.587, -1.158, -1.429); force (4.196, 3.150, -0.725); work (0.004)
H28: at (0.462, -1.858, 0.021); relaxed (0.486, -1.851, -0.205); force (0.731, 0.960, -3.262); work (0.381)

Sum of the work: 6.448 eV. Energy above the relaxed shape: 6.397 eV